Molecules relaxed and distorted, calculated positions (nm). Atoms in the order of the SMILES, hydrogens last

## N#Cc1ccc(/C(=C\CC(=O)O)C2CC2)cc1

70.7 kJ/mol higher:
30
positions
N -0.4122 -0.0861 0.4276
C -0.3263 -0.0735 0.3437
C -0.2250 -0.0489 0.2502
C -0.1968 -0.1393 0.1559
C -0.0918 -0.1179 0.0624
C -0.0190 -0.0069 0.0650
C 0.0920 0.0255 -0.0347
C 0.0702 0.0140 -0.1658
C -0.0588 -0.0062 -0.2347
C -0.0769 -0.1460 -0.2871
O -0.0165 -0.2469 -0.2502
O -0.1639 -0.1458 -0.3900
C 0.2201 0.0582 0.0277
C 0.3356 0.1153 -0.0499
C 0.2585 0.1992 0.0488
C -0.0469 0.0935 0.1653
C -0.1470 0.0699 0.2566
H -0.2529 -0.2339 0.1536
H -0.0670 -0.1917 -0.0142
H 0.1543 0.0223 -0.2275
H -0.0706 0.0618 -0.3134
H -0.1426 0.0057 -0.1606
H -0.1749 -0.2379 -0.4162
H 0.2514 -0.0141 0.1087
H 0.3241 0.1380 -0.1549
H 0.4359 0.0857 -0.0254
H 0.3123 0.2234 0.1456
H 0.1938 0.2757 0.0120
H 0.0090 0.1855 0.1751
H -0.1679 0.1414 0.3335

Relaxed:
30
positions
N -0.4119 -0.0897 0.4237
C -0.3274 -0.0714 0.3467
C -0.2225 -0.0483 0.2516
C -0.1947 -0.1436 0.1536
C -0.0932 -0.1204 0.0618
C -0.0186 -0.0022 0.0661
C 0.0907 0.0213 -0.0314
C 0.0721 0.0125 -0.1637
C -0.0589 -0.0080 -0.2331
C -0.0753 -0.1467 -0.2902
O -0.0194 -0.2459 -0.2517
O -0.1656 -0.1483 -0.3902
C 0.2226 0.0549 0.0290
C 0.3344 0.1161 -0.0497
C 0.2604 0.1997 0.0508
C -0.0459 0.0914 0.1665
C -0.1475 0.0693 0.2582
H -0.2518 -0.2353 0.1502
H -0.0695 -0.1948 -0.0129
H 0.1582 0.0237 -0.2284
H -0.0712 0.0635 -0.3145
H -0.1429 0.0073 -0.1650
H -0.1736 -0.2404 -0.4180
H 0.2525 -0.0119 0.1088
H 0.3179 0.1382 -0.1540
H 0.4346 0.0845 -0.0255
H 0.3102 0.2260 0.1428
H 0.1926 0.2741 0.0117
H 0.0124 0.1821 0.1721
H -0.1692 0.1422 0.3349

## O=C(O)[C@@H](N[C@H]1CO1)c1ccc(F)cc1

Relaxed:
25
positions
O -0.0858 0.2636 -0.1434
C -0.1001 0.1480 -0.1735
O -0.2047 0.1021 -0.2438
C -0.0065 0.0366 -0.1320
N 0.1256 0.0950 -0.1154
C 0.2216 0.0129 -0.0537
C 0.3370 0.0696 0.0138
O 0.2312 0.0094 0.0901
C -0.0650 -0.0317 -0.0092
C -0.0847 0.0397 0.1089
C -0.1356 -0.0229 0.2217
C -0.1662 -0.1577 0.2143
F -0.2149 -0.2190 0.3234
C -0.1481 -0.2315 0.0989
C -0.0972 -0.1668 -0.0133
H -0.2623 0.1778 -0.2601
H -0.0033 -0.0365 -0.2129
H 0.1192 0.1868 -0.0733
H 0.2298 -0.0852 -0.0991
H 0.3438 0.1774 0.0225
H 0.4312 0.0166 0.0153
H -0.0590 0.1447 0.1134
H -0.1510 0.0304 0.3143
H -0.1729 -0.3366 0.0977
H -0.0821 -0.2228 -0.1047

83.2 kJ/mol higher:
25
positions
O -0.0858 0.2636 -0.1434
C -0.1001 0.1480 -0.1735
O -0.2047 0.1021 -0.2438
C -0.0065 0.0366 -0.1320
N 0.1256 0.0950 -0.1154
C 0.2216 0.0129 -0.0537
C 0.3370 0.0696 0.0138
O 0.2312 0.0094 0.0901
C -0.0650 -0.0317 -0.0092
C -0.0847 0.0397 0.1089
C -0.1356 -0.0229 0.2217
C -0.1662 -0.1577 0.2143
F -0.2246 -0.2312 0.3452
C -0.1481 -0.2315 0.0989
C -0.0972 -0.1668 -0.0133
H -0.2623 0.1778 -0.2601
H -0.0033 -0.0365 -0.2129
H 0.1192 0.1868 -0.0733
H 0.2298 -0.0852 -0.0991
H 0.3438 0.1774 0.0225
H 0.4312 0.0166 0.0153
H -0.0590 0.1447 0.1134
H -0.1510 0.0304 0.3143
H -0.1729 -0.3366 0.0977
H -0.0821 -0.2228 -0.1047

## C[S@@](=O)[C@H]1C=C(c2ccncc2)C1

Relaxed:
24
positions
C -0.1267 0.2662 -0.2813
S -0.1995 0.2054 -0.1288
O -0.3449 0.1925 -0.1537
C -0.1296 0.0392 -0.1397
C 0.0178 0.0296 -0.1102
C -0.0005 -0.0370 0.0056
C 0.0881 -0.0900 0.1080
C 0.0376 -0.1654 0.2137
C 0.1255 -0.2147 0.3096
N 0.2573 -0.1939 0.3072
C 0.3050 -0.1211 0.2055
C 0.2259 -0.0677 0.1050
C -0.1514 -0.0400 -0.0072
H -0.1631 0.3677 -0.2953
H -0.1598 0.2031 -0.3635
H -0.0181 0.2664 -0.2727
H -0.1683 -0.0065 -0.2309
H 0.1050 0.0641 -0.1639
H -0.0683 -0.1858 0.2214
H 0.0882 -0.2736 0.3924
H 0.4119 -0.1048 0.2051
H 0.2707 -0.0091 0.0259
H -0.2073 0.0141 0.0693
H -0.1956 -0.1384 -0.0216

238.5 kJ/mol higher:
24
positions
C -0.1277 0.2736 -0.2807
S -0.2096 0.2114 -0.1321
O -0.3438 0.1931 -0.1532
C -0.1300 0.0489 -0.1434
C 0.0147 0.0263 -0.1171
C 0.0062 -0.0390 -0.0027
C 0.0872 -0.0988 0.1111
C 0.0324 -0.1689 0.2080
C 0.1275 -0.2208 0.3099
N 0.2591 -0.1907 0.3051
C 0.3067 -0.1216 0.2112
C 0.2250 -0.0688 0.1031
C -0.1443 -0.0302 -0.0037
H -0.1636 0.3605 -0.2995
H -0.1688 0.2076 -0.3596
H -0.0211 0.2686 -0.2632
H -0.1668 -0.0077 -0.2350
H 0.1019 0.0631 -0.1653
H -0.0640 -0.1907 0.2208
H 0.0892 -0.2749 0.3950
H 0.4186 -0.1043 0.2069
H 0.2666 -0.0123 0.0284
H -0.2066 0.0117 0.0771
H -0.1936 -0.1414 -0.0249

## CC(=O)N[C@@H]1C[C@@H]1C(F)F

60.3 kJ/mol higher:
19
positions
C -0.0177 0.0966 0.2687
C 0.0314 0.0085 0.1567
O 0.0383 -0.1126 0.1674
N 0.0650 0.0729 0.0416
C 0.1217 -0.0014 -0.0738
C 0.0523 0.0409 -0.2073
C 0.0172 -0.0917 -0.1464
C -0.1216 -0.1196 -0.0987
F -0.1920 -0.1784 -0.1997
F -0.1878 -0.0048 -0.0672
H 0.0327 0.0673 0.3604
H -0.1243 0.0789 0.2818
H -0.0014 0.2025 0.2503
H 0.0543 0.1724 0.0365
H 0.2128 -0.0287 -0.0713
H 0.1180 0.0425 -0.2929
H -0.0255 0.1158 -0.2065
H 0.0642 -0.1799 -0.1873
H -0.1250 -0.1849 -0.0120

Relaxed:
19
positions
C -0.0177 0.0966 0.2687
C 0.0314 0.0085 0.1567
O 0.0383 -0.1126 0.1674
N 0.0650 0.0729 0.0416
C 0.1093 0.0023 -0.0741
C 0.0523 0.0409 -0.2073
C 0.0172 -0.0917 -0.1464
C -0.1216 -0.1196 -0.0987
F -0.1920 -0.1784 -0.1997
F -0.1878 -0.0048 -0.0672
H 0.0327 0.0673 0.3604
H -0.1243 0.0789 0.2818
H -0.0014 0.2025 0.2503
H 0.0543 0.1724 0.0365
H 0.2128 -0.0287 -0.0713
H 0.1180 0.0425 -0.2929
H -0.0255 0.1158 -0.2065
H 0.0642 -0.1799 -0.1873
H -0.1250 -0.1849 -0.0120